A relaxed molecule: calculated positions (Å); atoms in the order of the SMILES, hydrogens last

atom	x (Å)	y (Å)	z (Å)
C1	-2.815	-0.816	2.781
C2	-1.970	-0.244	1.678
C3	-1.184	0.886	1.879
C4	-0.399	1.406	0.852
C5	-0.387	0.808	-0.403
C6	0.476	1.341	-1.521
C7	1.508	0.309	-1.913
O8	1.389	-0.317	-2.974
C9	2.604	0.058	-1.002
C10	3.538	-0.877	-1.299
O11	3.536	-1.615	-2.396
C12	-1.176	-0.326	-0.611
C13	-1.954	-0.840	0.415
H14	-2.516	-1.839	3.009
H15	-2.723	-0.227	3.692
H16	-3.866	-0.838	2.496
H17	-1.182	1.368	2.848
H18	0.204	2.286	1.031
H19	0.981	2.249	-1.194
H20	-0.120	1.565	-2.404
H21	2.677	0.608	-0.076
H22	4.371	-1.086	-0.642
H23	2.736	-1.332	-2.905
H24	-1.172	-0.807	-1.581
H25	-2.558	-1.721	0.236

SMILES: Cc1ccc(CC(=O)/C=C\O)cc1